Computed positions (bohr), relaxed molecules. Atoms in the order of the SMILES, hydrogens last

COC[C@@H](N=O)c1ccc(C(F)(F)F)cc1

C4 [C@@H]: H22, N5, C7 clockwise seen from C3

C1: at (7.892, -3.267, -0.379)
O2: at (6.540, -0.969, -0.462)
C3: at (3.932, -1.353, -0.173)
C4: at (2.643, 1.177, -0.515)
N5: at (3.038, 1.928, -3.233)
O6: at (3.993, 3.975, -3.469)
C7: at (-0.159, 1.041, -0.075)
C8: at (-1.262, 2.484, 1.831)
C9: at (-3.846, 2.372, 2.268)
C10: at (-5.346, 0.816, 0.777)
C11: at (-8.151, 0.741, 1.177)
F12: at (-9.355, 2.385, -0.329)
F13: at (-8.782, 1.326, 3.553)
F14: at (-9.109, -1.543, 0.681)
C15: at (-4.275, -0.613, -1.151)
C16: at (-1.689, -0.502, -1.573)
H17: at (9.878, -2.810, -0.611)
H18: at (7.616, -4.225, 1.431)
H19: at (7.296, -4.530, -1.900)
H20: at (3.488, -2.113, 1.703)
H21: at (3.228, -2.692, -1.590)
H22: at (3.525, 2.604, 0.683)
H23: at (-0.089, 3.701, 2.983)
H24: at (-4.689, 3.480, 3.761)
H25: at (-5.453, -1.811, -2.308)
H26: at (-0.863, -1.601, -3.080)

C/N=C(/CCl)Cc1ccc(C#N)cc1

N2=C3 E: C1 and C4 on opposite sides

C1: at (6.487, 0.310, -1.937)
N2: at (4.297, 0.593, -3.579)
C3: at (2.206, -0.423, -2.964)
C4: at (0.028, 0.033, -4.728)
Cl5: at (-1.328, -2.886, -5.780)
C6: at (1.667, -1.992, -0.634)
C7: at (-0.448, -0.876, 0.916)
C8: at (-2.770, -2.098, 1.129)
C9: at (-4.713, -1.049, 2.550)
C10: at (-4.338, 1.256, 3.771)
C11: at (-6.331, 2.344, 5.252)
N12: at (-7.940, 3.218, 6.451)
C13: at (-2.025, 2.509, 3.556)
C14: at (-0.105, 1.440, 2.133)
H15: at (7.982, 1.531, -2.631)
H16: at (7.176, -1.632, -1.972)
H17: at (6.085, 0.820, 0.022)
H18: at (-1.488, 1.064, -3.797)
H19: at (0.687, 1.048, -6.379)
H20: at (3.364, -2.155, 0.515)
H21: at (1.142, -3.889, -1.244)
H22: at (-3.063, -3.877, 0.169)
H23: at (-6.507, -2.006, 2.718)
H24: at (-1.751, 4.297, 4.502)
H25: at (1.685, 2.417, 1.961)

CO/C=C(/c1ccc(C)cc1)C1CC1

C3=C4 E: O2 and C5 on opposite sides

C1: at (4.710, -6.860, 0.448)
O2: at (2.236, -5.841, 0.405)
C3: at (2.177, -3.289, 0.155)
C4: at (0.000, -2.011, -0.082)
C5: at (0.043, 0.765, -0.349)
C6: at (1.893, 2.266, 0.804)
C7: at (1.935, 4.865, 0.463)
C8: at (0.112, 6.080, -1.005)
C9: at (0.152, 8.900, -1.329)
C10: at (-1.756, 4.598, -2.114)
C11: at (-1.800, 1.991, -1.790)
C12: at (-2.450, -3.391, -0.211)
C13: at (-4.633, -2.537, 1.399)
C14: at (-3.286, -4.960, 2.005)
H15: at (4.516, -8.879, 0.743)
H16: at (5.682, -6.518, -1.338)
H17: at (5.814, -6.049, 1.992)
H18: at (3.999, -2.353, 0.135)
H19: at (3.288, 1.393, 2.017)
H20: at (3.389, 5.974, 1.384)
H21: at (-1.260, 9.506, -2.697)
H22: at (-0.244, 9.855, 0.453)
H23: at (1.996, 9.548, -1.982)
H24: at (-3.201, 5.490, -3.254)
H25: at (-3.276, 0.888, -2.674)
H26: at (-2.940, -4.146, -2.050)
H27: at (-6.510, -2.647, 0.608)
H28: at (-4.306, -0.935, 2.620)
H29: at (-4.236, -6.721, 1.619)
H30: at (-2.050, -4.980, 3.628)

S/C=C/c1ccco1

C2=C3 E: S1 and C4 on opposite sides

S1: at (3.640, 0.516, -6.252)
C2: at (1.447, 0.136, -3.820)
C3: at (1.879, 0.371, -1.335)
C4: at (-0.036, 0.023, 0.572)
C5: at (0.048, 0.192, 3.142)
C6: at (-2.446, -0.351, 4.028)
C7: at (-3.852, -0.811, 1.936)
O8: at (-2.419, -0.590, -0.188)
H9: at (5.630, 1.049, -4.786)
H10: at (-0.419, -0.342, -4.503)
H11: at (3.741, 0.846, -0.637)
H12: at (1.689, 0.650, 4.251)
H13: at (-3.102, -0.396, 5.948)
H14: at (-5.800, -1.294, 1.646)

N#Cc1ccc(C[C@@H](O)CO)cc1

C8 [C@@H]: H18, O9, C10 clockwise seen from C7

N1: at (-4.699, -9.635, -0.905)
C2: at (-4.005, -7.574, -0.662)
C3: at (-3.136, -5.024, -0.364)
C4: at (-3.001, -3.426, -2.455)
C5: at (-2.155, -0.961, -2.154)
C6: at (-1.436, -0.054, 0.217)
C7: at (-0.409, 2.573, 0.516)
C8: at (2.475, 2.602, 0.418)
O9: at (3.391, 1.709, -1.948)
C10: at (3.516, 5.251, 0.677)
O11: at (6.181, 5.258, 0.659)
C12: at (-1.582, -1.679, 2.292)
C13: at (-2.427, -4.143, 2.021)
H14: at (-3.561, -4.116, -4.293)
H15: at (-2.056, 0.280, -3.776)
H16: at (-1.128, 3.790, -0.987)
H17: at (-1.018, 3.362, 2.322)
H18: at (3.238, 1.435, 1.947)
H19: at (3.032, -0.064, -2.086)
H20: at (2.921, 6.069, 2.468)
H21: at (2.756, 6.411, -0.861)
H22: at (6.687, 4.322, -0.812)
H23: at (-1.038, -0.999, 4.141)
H24: at (-2.544, -5.388, 3.633)

C/C(=C/C(=O)O)C1CC1

C2=C3 Z: C7 and C4 on the same side

C1: at (0.198, -3.387, 1.274)
C2: at (-0.192, -0.613, 0.825)
C3: at (-1.489, 0.726, 2.559)
C4: at (-2.020, 3.448, 2.470)
O5: at (-1.424, 4.967, 0.872)
O6: at (-3.363, 4.154, 4.535)
C7: at (0.897, 0.505, -1.485)
C8: at (3.072, -0.758, -2.839)
C9: at (0.506, -0.798, -4.008)
H10: at (-0.932, -4.036, 2.860)
H11: at (2.179, -3.771, 1.687)
H12: at (-0.309, -4.501, -0.383)
H13: at (-2.240, -0.235, 4.197)
H14: at (-3.648, 5.946, 4.342)
H15: at (0.855, 2.537, -1.553)
H16: at (4.482, 0.477, -3.640)
H17: at (3.792, -2.509, -2.084)
H18: at (0.139, 0.417, -5.602)
H19: at (-0.507, -2.568, -4.021)